Distorted molecules: computed positions (Å), relaxed positions (Å), forces (kcal/mol/Å, ±0.2) and work on the way back, half of force times distance (kcal/mol); atoms in the order of the SMILES, hydrogens last

## O=C[C@@H]1CC[C@@H]([SiH3])C1=O

{"atoms": ["O", "C", "C", "C", "C", "C", "Si", "C", "O", "H", "H", "H", "H", "H", "H", "H", "H", "H", "H"],
 "positions": [[1.463, -2.896, -0.273], [1.446, -2.011, 0.6], [0.406, -1.049, 0.919], [-0.85, -1.144, -0.06], [-0.455, -0.24, -1.237], [0.218, 0.999, -0.581], [-0.879, 2.366, -0.036], [0.932, 0.355, 0.632], [1.813, 0.863, 1.309], [2.326, -1.927, 1.245], [0.132, -1.145, 1.975], [-0.997, -2.163, -0.377], [-1.72, -0.822, 0.453], [0.171, -0.752, -1.89], [-1.389, 0.045, -1.782], [1.029, 1.426, -1.229], [-1.655, 2.843, -1.192], [-0.147, 3.419, 0.605], [-1.881, 1.759, 0.961]],
 "relaxed_positions": [[1.415, -2.867, -0.272], [1.477, -2.025, 0.588], [0.367, -1.037, 0.885], [-0.825, -1.155, -0.051], [-0.481, -0.222, -1.224], [0.255, 0.96, -0.571], [-0.914, 2.331, -0.008], [0.943, 0.364, 0.632], [1.818, 0.87, 1.292], [2.377, -1.91, 1.215], [0.141, -1.122, 1.949], [-0.983, -2.179, -0.378], [-1.725, -0.808, 0.457], [0.184, -0.741, -1.915], [-1.367, 0.076, -1.784], [1.001, 1.434, -1.21], [-1.649, 2.823, -1.188], [-0.154, 3.426, 0.618], [-1.881, 1.781, 0.965]],
 "forces": [[-14.8, 44.9, 33.0], [42.7, -64.6, -30.2], [-70.2, 14.1, -31.6], [49.6, -8.5, 9.5], [-62.9, 37.4, 26.9], [45.7, -34.7, -10.2], [-39.7, -14.0, 13.7], [21.4, 24.6, 18.2], [-18.7, -6.5, -18.0], [4.9, 2.2, 2.8], [5.8, 2.7, -3.4], [-0.9, -7.7, -2.5], [-18.4, 12.1, 9.0], [28.5, -17.3, -25.3], [18.5, -4.5, 3.7], [-15.4, -5.5, 12.3], [0.9, 2.6, -1.5], [9.4, 12.5, 6.1], [13.5, 10.2, -12.6]],
 "work": [[1.0], [1.3], [2.0], [0.7], [1.3], [1.5], [1.1], [0.2], [0.1], [0.1], [0.1], [0.1], [0.1], [0.4], [0.1], [0.3], [0.0], [0.1], [0.1]]}

Sum of the work: 10.6 kcal/mol. Energy above the relaxed shape: 10.6 kcal/mol

## CO[C@@H](Br)CC[C@@H]1CO1

{"atoms": ["C", "O", "C", "Br", "C", "C", "C", "C", "O", "H", "H", "H", "H", "H", "H", "H", "H", "H", "H", "H"],
 "positions": [[-1.761, -2.385, -1.453], [-0.652, -1.531, -1.686], [0.091, -1.067, -0.757], [0.789, -2.339, 0.575], [0.862, 0.1, -0.948], [1.379, 0.938, 0.216], [0.325, 1.835, 0.796], [0.238, 2.1, 2.23], [-0.68, 1.202, 1.601], [-2.146, -2.666, -2.427], [-2.534, -1.862, -0.886], [-1.449, -3.274, -0.904], [-0.914, -0.604, 0.125], [1.685, -0.389, -1.467], [0.356, 0.743, -1.673], [1.775, 0.291, 0.998], [2.2, 1.564, -0.14], [-0.082, 2.584, 0.123], [0.952, 1.626, 2.891], [-0.2, 3.024, 2.582]],
 "relaxed_positions": [[-1.761, -2.385, -1.453], [-0.652, -1.531, -1.686], [-0.14, -0.961, -0.553], [0.789, -2.339, 0.575], [0.862, 0.1, -0.948], [1.379, 0.938, 0.216], [0.325, 1.835, 0.796], [0.238, 2.1, 2.23], [-0.68, 1.202, 1.601], [-2.146, -2.666, -2.427], [-2.534, -1.862, -0.886], [-1.449, -3.274, -0.904], [-0.914, -0.604, 0.125], [1.685, -0.389, -1.467], [0.356, 0.743, -1.673], [1.775, 0.291, 0.998], [2.2, 1.564, -0.14], [-0.082, 2.584, 0.123], [0.952, 1.626, 2.891], [-0.2, 3.024, 2.582]],
 "forces": [[7.1, 0.9, 8.6], [-6.9, -40.2, -107.5], [-163.8, 32.8, 198.6], [19.2, -13.6, -7.3], [64.8, 25.8, -49.4], [-6.0, -8.4, 5.4], [-3.5, -3.0, 0.1], [-0.4, -0.2, 0.1], [2.2, 3.1, 1.2], [2.3, 1.6, -0.2], [3.4, 3.9, 2.6], [0.2, 1.3, -0.3], [57.1, -21.7, -38.9], [25.6, 21.9, -12.0], [-1.1, -3.4, 0.5], [-0.1, 0.1, 0.2], [-0.7, -1.5, -1.9], [0.1, 0.1, -0.2], [0.4, 0.1, 0.4], [0.3, 0.5, 0.0]],
 "work": [[0.0], [0.0], [40.9], [0.0], [0.0], [0.0], [0.0], [0.0], [0.0], [0.0], [0.0], [0.0], [0.0], [0.0], [0.0], [0.0], [0.0], [0.0], [0.0], [0.0]]}

Sum of the work: 40.9 kcal/mol. Energy above the relaxed shape: 50.3 kcal/mol

## O=C(O)NCF

{"atoms": ["O", "C", "O", "N", "C", "F", "H", "H", "H", "H"],
 "positions": [[0.308, 1.606, -0.704], [0.718, 0.488, -0.541], [1.958, 0.078, -0.88], [0.005, -0.557, -0.025], [-1.24, -0.33, 0.603], [-1.03, 0.073, 2.35], [2.395, 0.85, -1.257], [0.51, -1.401, 0.176], [-1.849, -1.229, 0.558], [-1.726, 0.514, 0.125]],
 "relaxed_positions": [[0.308, 1.606, -0.704], [0.718, 0.488, -0.541], [1.958, 0.078, -0.88], [0.005, -0.557, -0.025], [-1.24, -0.33, 0.603], [-1.079, -0.019, 1.947], [2.395, 0.85, -1.257], [0.51, -1.401, 0.176], [-1.849, -1.229, 0.558], [-1.726, 0.514, 0.125]],
 "forces": [[-0.7, -6.0, 0.7], [10.8, 17.4, -5.4], [-4.8, -1.6, 1.7], [-33.0, -0.3, 31.1], [33.0, 3.6, 25.5], [-12.0, -22.6, -95.3], [0.5, 0.4, -0.2], [0.2, -1.6, 1.0], [3.4, 3.0, 21.9], [2.6, 7.8, 19.0]],
 "work": [[0.0], [0.0], [0.0], [0.0], [0.0], [20.5], [0.0], [0.0], [0.0], [0.0]]}

Sum of the work: 20.5 kcal/mol. Energy above the relaxed shape: 30.7 kcal/mol